Reaction energies, computed (isolated molecules, 298.15 K, from a machine-learned potential, ±0.7 kcal/mol)

reaction	type	reaction enthalpy (kcal/mol)	Gibbs energy of reaction (kcal/mol)
CSc1cc(S(C)=O)[nH]n1 + OO ⇌ CS(=O)c1cc(S(C)=O)[nH]n1 + O	oxidation of the sulfur atom with hydrogen peroxide	-48.5	-46.9
CSc1cc(S(C)=O)[nH]n1 + ClCl ⇌ CS(=O)c1cc(SCCl)n[nH]1 + Cl	chlorination of a saturated carbon	-25.9	-25.0
CSc1cc(S(C)=O)[nH]n1 + ClCl ⇌ CSc1n[nH]c(S(C)=O)c1Cl + Cl	chlorination of the aromatic ring	-26.3	-25.8
CSc1cc(S(C)=O)[nH]n1 + O[N+](=O)[O-] ⇌ CSc1n[nH]c(S(C)=O)c1[N+](=O)[O-] + O	nitration of the aromatic ring with nitric acid	-29.5	-27.2
CSc1cc(S(C)=O)[nH]n1 + ClCl ⇌ CSc1cc(S(=O)CCl)[nH]n1 + Cl	chlorination of a saturated carbon	-24.1	-23.5
CSc1cc(SC)[nH]n1 + ClCl ⇌ CSc1cc(SCCl)n[nH]1 + Cl	chlorination of a saturated carbon	-26.1	-25.2
CSc1cc(SC)[nH]n1 + OO ⇌ CSc1cc(S(C)=O)n[nH]1 + O	oxidation of the sulfur atom with hydrogen peroxide	-48.4	-46.8
CSc1cc(SC)[nH]n1 + O[N+](=O)[O-] ⇌ CSc1n[nH]c(SC)c1[N+](=O)[O-] + O	nitration of the aromatic ring with nitric acid	-27.9	-25.4
CSc1cc(SC)[nH]n1 + ClCl ⇌ CSc1cc(SCCl)[nH]n1 + Cl	chlorination of a saturated carbon	-27.2	-26.2
CSc1cc(SC)[nH]n1 + ClCl ⇌ CSc1n[nH]c(SC)c1Cl + Cl	chlorination of the aromatic ring	-26.7	-26.2
CSc1cc(SC)[nH]n1 + OO ⇌ CSc1cc(S(C)=O)[nH]n1 + O	oxidation of the sulfur atom with hydrogen peroxide	-49.2	-47.5
CSc1cc([N+](=O)[O-])[nH]n1 + OO ⇌ CS(=O)c1cc([N+](=O)[O-])[nH]n1 + O	oxidation of the sulfur atom with hydrogen peroxide	-47.1	-45.6
CSc1cc([N+](=O)[O-])[nH]n1 + 3 [H][H] ⇌ CSc1cc(N)[nH]n1 + 2 O	reduction of the nitro group with hydrogen	-111.9	-109.3
CSc1cc([N+](=O)[O-])[nH]n1 + O[N+](=O)[O-] ⇌ CSc1n[nH]c([N+](=O)[O-])c1[N+](=O)[O-] + O	nitration of the aromatic ring with nitric acid	-17.6	-15.9
CSc1cc([N+](=O)[O-])[nH]n1 + ClCl ⇌ O=[N+]([O-])c1cc(SCCl)n[nH]1 + Cl	chlorination of a saturated carbon	-25.2	-24.4
CSc1cc([N+](=O)[O-])[nH]n1 + ClCl ⇌ CSc1n[nH]c([N+](=O)[O-])c1Cl + Cl	chlorination of the aromatic ring	-23.2	-22.8
CSc1cc[nH]n1 + ClCl ⇌ CSc1cc(Cl)[nH]n1 + Cl	chlorination of the aromatic ring	-26.3	-25.8
CSc1cc[nH]n1 + O[N+](=O)[O-] ⇌ CSc1cc([N+](=O)[O-])[nH]n1 + O	nitration of the aromatic ring with nitric acid	-26.1	-24.6
CSc1cc[nH]n1 + OO ⇌ CS(=O)c1cc[nH]n1 + O	oxidation of the sulfur atom with hydrogen peroxide	-48.6	-47.1
CSc1cc[nH]n1 + ClCl ⇌ CSc1n[nH]cc1Cl + Cl	chlorination of the aromatic ring	-25.7	-25.2
CSc1cc[nH]n1 + O[N+](=O)[O-] ⇌ CSc1n[nH]cc1[N+](=O)[O-] + O	nitration of the aromatic ring with nitric acid	-28.0	-26.2
CSc1cc[nH]n1 + ClCl ⇌ ClCSc1cc[nH]n1 + Cl	chlorination of a saturated carbon	-26.1	-25.4
CSc1ccn[nH]1 + O[N+](=O)[O-] ⇌ CSc1cc([N+](=O)[O-])n[nH]1 + O	nitration of the aromatic ring with nitric acid	-26.6	-25.4
CSc1ccn[nH]1 + ClCl ⇌ ClCSc1ccn[nH]1 + Cl	chlorination of a saturated carbon	-28.2	-27.7
CSc1ccn[nH]1 + ClCl ⇌ CSc1cc(Cl)n[nH]1 + Cl	chlorination of the aromatic ring	-27.7	-27.3
CSc1ccn[nH]1 + OO ⇌ CS(=O)c1ccn[nH]1 + O	oxidation of the sulfur atom with hydrogen peroxide	-50.2	-48.7
CSc1ccn[nH]1 + ClCl ⇌ CSc1[nH]ncc1Cl + Cl	chlorination of the aromatic ring	-27.4	-27.1
CSc1ccn[nH]1 + O[N+](=O)[O-] ⇌ CSc1[nH]ncc1[N+](=O)[O-] + O	nitration of the aromatic ring with nitric acid	-28.3	-26.6
C[Si](C)(C)c1cc(-c2ccc(Cl)cc2)[nH]n1 + O[N+](=O)[O-] ⇌ C[Si](C)(C)c1n[nH]c(-c2ccc(Cl)cc2)c1[N+](=O)[O-] + O	nitration of the aromatic ring with nitric acid	-28.7	-26.4
C[Si](C)(C)c1cc(-c2ccc(Cl)cc2)[nH]n1 + ClCl ⇌ C[Si](C)(C)c1cc(-c2ccc(Cl)c(Cl)c2)[nH]n1 + Cl	chlorination of the aromatic ring	-27.1	-26.3
C[Si](C)(C)c1cc(-c2ccc(Cl)cc2)[nH]n1 + ClCl ⇌ C[Si](C)(C)c1n[nH]c(-c2ccc(Cl)cc2)c1Cl + Cl	chlorination of the aromatic ring	-27.5	-26.7
C[Si](C)(C)c1cc(-c2ccc(Cl)cc2)[nH]n1 + O[N+](=O)[O-] ⇌ C[Si](C)(C)c1cc(-c2ccc(Cl)c([N+](=O)[O-])c2)[nH]n1 + O	nitration of the aromatic ring with nitric acid	-22.7	-21.2
C[Si](C)(C)c1cc(-c2ccc(Cl)cc2)[nH]n1 + ClCl ⇌ C[Si](C)(CCl)c1cc(-c2ccc(Cl)cc2)[nH]n1 + Cl	chlorination of a saturated carbon	-26.0	-25.3
C[Si](C)(C)c1cc(-c2ccc(N)cc2)[nH]n1 + ClCl ⇌ C[Si](C)(CCl)c1cc(-c2ccc(N)cc2)[nH]n1 + Cl	chlorination of a saturated carbon	-26.2	-25.5
C[Si](C)(C)c1cc(-c2ccc(N)cc2)[nH]n1 + ClCl ⇌ C[Si](C)(C)c1n[nH]c(-c2ccc(N)cc2)c1Cl + Cl	chlorination of the aromatic ring	-27.9	-27.1
C[Si](C)(C)c1cc(-c2ccc(N)cc2)[nH]n1 + ClCl ⇌ C[Si](C)(C)c1cc(-c2ccc(N)cc2Cl)[nH]n1 + Cl	chlorination of the aromatic ring	-28.6	-27.6
C[Si](C)(C)c1cc(-c2ccc(N)cc2)[nH]n1 + O[N+](=O)[O-] ⇌ C[Si](C)(C)c1cc(-c2ccc(N)c([N+](=O)[O-])c2)[nH]n1 + O	nitration of the aromatic ring with nitric acid	-31.7	-30.1
C[Si](C)(C)c1cc(-c2ccc(N)cc2)[nH]n1 + O[N+](=O)[O-] ⇌ C[Si](C)(C)c1n[nH]c(-c2ccc(N)cc2)c1[N+](=O)[O-] + O	nitration of the aromatic ring with nitric acid	-29.8	-27.5
C[Si](C)(C)c1cc(B(O)O)[nH]n1 + ClCl ⇌ C[Si](C)(C)c1n[nH]c(B(O)O)c1Cl + Cl	chlorination of the aromatic ring	-30.1	-29.1
C[Si](C)(C)c1cc(B(O)O)[nH]n1 + O[N+](=O)[O-] ⇌ C[Si](C)(C)c1n[nH]c(B(O)O)c1[N+](=O)[O-] + O	nitration of the aromatic ring with nitric acid	-35.2	-32.3
C[Si](C)(C)c1cc(B(O)O)[nH]n1 + ClCl ⇌ C[Si](C)(CCl)c1cc(B(O)O)[nH]n1 + Cl	chlorination of a saturated carbon	-26.2	-25.5
C[Si](C)(C)c1cc(C2CO2)n[nH]1 + ClCl ⇌ C[Si](C)(CCl)c1cc(C2CO2)n[nH]1 + Cl	chlorination of a saturated carbon	-26.6	-25.7
C[Si](C)(C)c1cc(C2CO2)n[nH]1 + ClCl ⇌ C[Si](C)(C)c1[nH]nc(C2CO2)c1Cl + Cl	chlorination of the aromatic ring	-26.8	-26.0
C[Si](C)(C)c1cc(C2CO2)n[nH]1 + O ⇌ C[Si](C)(C)c1cc(C(O)CO)n[nH]1	opening of the epoxide with water	-23.7	-12.3
C[Si](C)(C)c1cc(C2CO2)n[nH]1 + ClCl ⇌ C[Si](C)(C)c1cc(C2OC2Cl)n[nH]1 + Cl	chlorination of a saturated carbon	-30.3	-29.3
C[Si](C)(C)c1cc(C2CO2)n[nH]1 + O[N+](=O)[O-] ⇌ C[Si](C)(C)c1[nH]nc(C2CO2)c1[N+](=O)[O-] + O	nitration of the aromatic ring with nitric acid	-29.5	-27.1
Cc1cc(C#N)n[nH]1 + ClCl ⇌ Cc1[nH]nc(C#N)c1Cl + Cl	chlorination of the aromatic ring	-25.0	-24.7
Cc1cc(C#N)n[nH]1 + O[N+](=O)[O-] ⇌ Cc1[nH]nc(C#N)c1[N+](=O)[O-] + O	nitration of the aromatic ring with nitric acid	-24.2	-22.3
Cc1cc(C#N)n[nH]1 + ClCl ⇌ N#Cc1cc(CCl)[nH]n1 + Cl	chlorination of a saturated carbon	-25.0	-24.0
Cc1cc(C#N)n[nH]1 + O ⇌ Cc1cc(C(N)=O)n[nH]1	addition of water to the C≡N bond	-22.0	-11.2